Reaction enthalpies from bond strengths (calculated, isolated molecules, 298.15 K, bond dissociation enthalpies in kcal/mol, from a machine-learned potential, ±0.5 kcal/mol)

CC(=O)COC(=O)NCCl + [H][H] (hydrogen) → O=CNCCl + CC(=O)CO
Broken: C-O in CC(=O)COC(=O)NCCl 100.3, H-H in [H][H] (hydrogen) 104.1
Formed: C-H in O=CNCCl 94.2, O-H in CC(=O)CO 107.8
ΔH = 204.4 - 202.0 = 2.4 kcal/mol